Conformers (calculated, gas phase, atoms numbered as in the SMILES, hydrogens last, from a machine-learned potential, ±0.004 eV):

CP(C)/C=C/C=C/S(C)(=O)=O:

conformer  shape                                                  ΔE (eV)
1          C1-P2-C4-C5 123°; C4-C5-C6-C7 177°; C6-C7-S8-C9 -114°  0.000
2          C1-P2-C4-C5 -129°; C4-C5-C6-C7 180°; C6-C7-S8-C9 113°  0.019
3          C1-P2-C4-C5 135°; C4-C5-C6-C7 -179°; C6-C7-S8-C9 113°  0.019
4          C1-P2-C4-C5 177°; C4-C5-C6-C7 177°; C6-C7-S8-C9 -114°  0.063

CP(C)/C=C\C=C/S(C)(=O)=O:

conformer  shape                                                    ΔE (eV)
1          C1-P2-C4-C5 129°; C4-C5-C6-C7 -176°; C6-C7-S8-C9 81°     0.000
2          C1-P2-C4-C5 124°; C4-C5-C6-C7 -179°; C6-C7-S8-C9 -98°    0.000
3          C1-P2-C4-C5 -122°; C4-C5-C6-C7 178°; C6-C7-S8-C9 111°    0.003
4          C1-P2-C4-C5 -154°; C4-C5-C6-C7 -173°; C6-C7-S8-C9 -108°  0.009